# Conformers, calculated (isolated molecules, atoms numbered as in the SMILES, hydrogens last, ±0.4 kJ/mol)

## CO[C@H]1N[C@@H]1c1ccc(C#N)cc1

| conformer | shape | energy above the lowest (kJ/mol) |
| --- | --- | --- |
| 1 | C1-O2-C3-N4 -161°; N4-C5-C6-C7 168° | 0.00 |
| 2 | C1-O2-C3-N4 86°; N4-C5-C6-C7 171° | 0.03 |
| 3 | C1-O2-C3-N4 -156°; N4-C5-C6-C7 -128° | 15.96 |

## C=C(C)C[C@H](F)OC(C)=O

| conformer | shape | energy above the lowest (kJ/mol) |
| --- | --- | --- |
| 1 | C1-C2-C4-C5 -114°; C2-C4-C5-F6 -176°; C4-C5-O7-C8 -154°; C5-O7-C8-C9 -178° | 0.00 |
| 2 | C1-C2-C4-C5 -110°; C2-C4-C5-F6 -179°; C4-C5-O7-C8 -112°; C5-O7-C8-C9 -179° | 0.10 |
| 3 | C1-C2-C4-C5 88°; C2-C4-C5-F6 -178°; C4-C5-O7-C8 -159°; C5-O7-C8-C9 -176° | 1.01 |
| 4 | C1-C2-C4-C5 -99°; C2-C4-C5-F6 -64°; C4-C5-O7-C8 -159°; C5-O7-C8-C9 -176° | 1.32 |
| 5 | C1-C2-C4-C5 4°; C2-C4-C5-F6 -172°; C4-C5-O7-C8 -150°; C5-O7-C8-C9 -178° | 1.73 |

## C=C(/C=C/CCO)CF

| conformer | shape | energy above the lowest (kJ/mol) |
| --- | --- | --- |
| 1 | C1-C2-C3-C4 179°; C3-C4-C5-C6 -109°; C4-C5-C6-O7 64°; C5-C6-O7-H18 -55°; C1-C2-C8-F9 117° | 0.00 |
| 2 | C1-C2-C3-C4 180°; C3-C4-C5-C6 -121°; C4-C5-C6-O7 -63°; C5-C6-O7-H18 177°; C1-C2-C8-F9 1° | 4.10 |
| 3 | C1-C2-C3-C4 -180°; C3-C4-C5-C6 -116°; C4-C5-C6-O7 -176°; C5-C6-O7-H18 -178°; C1-C2-C8-F9 0° | 5.84 |
| 4 | C1-C2-C3-C4 -179°; C3-C4-C5-C6 115°; C4-C5-C6-O7 175°; C5-C6-O7-H18 65°; C1-C2-C8-F9 0° | 6.31 |
| 5 | C1-C2-C3-C4 -179°; C3-C4-C5-C6 -111°; C4-C5-C6-O7 -62°; C5-C6-O7-H18 75°; C1-C2-C8-F9 0° | 6.66 |